Geometry (calculated, gas phase, Å, at the energy minimum)

**CC(C)[C@@H](C=O)/C=C\Oc1ccccc1, C13H16O2**

31
CC(C)[C@@H](C=O)/C=C\Oc1ccccc1
H -3.901 0.501 2.602
H 5.709 -0.201 -1.991
H -2.914 1.586 1.625
C -1.359 -0.562 2.316
H -1.242 -1.257 -0.252
H -0.765 0.351 2.264
H 0.499 1.986 -0.703
O -3.528 0.025 -1.919
H 2.929 -0.812 1.228
H -4.256 0.711 0.887
C 3.157 -0.484 0.224
H -1.751 -0.654 3.329
C -3.452 0.637 1.619
C 3.678 0.383 -2.365
H -3.059 -1.453 1.383
O 0.883 0.069 0.001
H 1.577 0.845 -2.472
H 5.234 -0.980 0.313
C 2.384 0.470 -1.859
H -3.567 -1.721 -0.931
C 4.440 -0.573 -0.296
C 4.708 -0.134 -1.591
H -1.903 1.690 -0.780
C -1.957 -0.436 -0.139
C -3.100 -0.729 -1.081
C 2.136 0.042 -0.561
H 3.874 0.715 -3.375
H -0.696 -1.404 2.123
C -1.287 0.857 -0.473
C 0.028 1.048 -0.438
C -2.500 -0.513 1.310

Rotational constants (GHz): 1.295, 0.277, 0.243

**O=C(O)c1cnnnc1, C4H3N3O2**

12
O=C(O)c1cnnnc1
C 0.118 1.506 -0.059
C 0.082 0.021 -0.039
C -0.954 -0.726 0.489
N -0.932 -2.062 0.476
O 1.029 2.147 -0.508
H -1.826 -0.270 0.935
C 1.129 -0.708 -0.572
N 0.100 -2.695 -0.052
O -0.985 2.046 0.483
H 1.989 -0.223 -1.010
H -0.880 3.005 0.430
N 1.129 -2.042 -0.573

Rotational constants (GHz): 4.179, 1.249, 0.962

**CS(=O)(=O)NCC1CC1, C5H11NO2S**

20
CS(=O)(=O)NCC1CC1
H 2.591 -2.031 1.148
H 2.301 -1.935 -0.647
H -2.156 1.648 1.309
H -1.606 -0.052 1.171
H 0.112 -1.995 1.540
O -2.130 2.274 -1.375
S -1.504 1.091 -0.871
O -1.524 -0.127 -1.622
C -2.187 0.742 0.713
H 0.964 -0.090 -1.572
H 2.038 1.088 -0.815
H -3.212 0.421 0.547
N 0.047 1.510 -0.532
C 1.120 0.517 -0.678
H -0.172 -1.884 -0.260
C 0.472 -1.663 0.578
C 1.957 -1.687 0.346
H 0.232 2.405 -0.961
H 1.406 0.143 1.459
C 1.249 -0.375 0.522

Rotational constants (GHz): 2.984, 0.900, 0.838

**C=C(C)[C@@H](Cc1ccc(OC)cc1)OC(C)=O, C14H18O3**

35
C=C(C)[C@@H](Cc1ccc(OC)cc1)OC(C)=O
H -0.363 -2.474 0.477
O -0.619 2.585 -2.475
C 2.858 -0.360 0.710
C -0.418 -0.326 -1.220
H -3.165 1.670 -3.997
C -1.276 0.787 -0.612
C 1.535 -2.243 1.424
H -3.872 -0.299 -0.415
H 3.752 0.243 0.758
C -1.745 2.156 -2.488
H -1.058 -1.171 -1.480
H 5.362 -1.166 1.572
H -2.412 3.276 -4.165
C -2.812 2.552 -3.465
H 0.012 0.062 -2.143
H -3.659 2.975 -2.929
C 1.844 -0.009 -0.180
C -1.806 0.837 1.784
C 0.539 -1.877 0.536
H -1.015 1.561 1.926
H 4.619 -0.148 2.829
H 5.418 -1.671 3.275
C 0.676 -0.755 -0.285
C -2.087 0.351 0.575
O -2.215 1.249 -1.613
C 2.701 -1.483 1.516
O 3.624 -1.922 2.416
H -2.766 -1.602 -0.019
C 4.819 -1.175 2.518
H -2.352 0.514 2.659
C -3.174 -0.656 0.340
H -0.631 1.620 -0.338
H 1.973 0.865 -0.807
H -3.720 -0.851 1.260
H 1.432 -3.113 2.057

Rotational constants (GHz): 0.933, 0.224, 0.198